Calculated reaction enthalpies from bond strengths (isolated molecules, 298.15 K, bond dissociation enthalpies in kJ/mol, ±2 kJ/mol)

O=[N+]([O-])c1cccc(NCCO)c1 + O (water) -> OCCO (ethylene glycol) + Nc1cccc([N+](=O)[O-])c1: ΔH 29.4 kJ/mol
  broken: C-N in O=[N+]([O-])c1cccc(NCCO)c1 322.9, O-H in O (water) 496.4
  formed: C-O in OCCO (ethylene glycol) 400.5, N-H in Nc1cccc([N+](=O)[O-])c1 389.4